Enthalpies of isomers (calculated, isolated molecules, 298.15 K)

C11H18N6O2 (±1.2 kJ/mol)

isomer	ΔH relative to the lowest isomer listed (kJ/mol)
C=CCN(C/C=N/O)Cc1nnc(N(C)[C@H]2CN2)o1	0
C=CCN(C/C=N\O)Cc1nnc(N(C)[C@H]2CN2)o1	1

C8H14O5 (±2 kJ/mol)

isomer	ΔH relative to the lowest isomer listed (kJ/mol)
CC(C)(C)COC(=O)[C@H](O)C(=O)O	0
CC(C)(C)[C@H](O)C(=O)OCC(=O)O	1
CC(=O)OCOC(=O)[C@H](O)C(C)C	24
CCO[C@H]1CCC[C@@H](OC(=O)O)O1	42
COC(=O)[C@H](O)C(=O)OCC(C)C	58

C5H10BrNO (±0.8 kJ/mol)

isomer	ΔH relative to the lowest isomer listed (kJ/mol)
NC[C@H](Br)C[C@@H]1CO1	0
NC[C@H](Br)C[C@H]1CO1	0